# Computed enthalpies of homolysis (gas phase, 298.15 K, ±0.5 kcal/mol)

## C=CCC1C2CC12

| bond | radicals formed | enthalpy of homolysis (kcal/mol) |
| --- | --- | --- |
| C-C | [CH2]C=C (allyl radical) + [CH]1C2CC12 | 76.0 |
| C-H | C=C[CH]C1C2CC12 + [H] (hydrogen atom) | 83.7 |
| C-C | [CH]=C (vinyl radical) + [CH2]C1C2CC12 | 97.4 |
| C-H | C=CC[C]1C2CC12 + [H] (hydrogen atom) | 99.6 |
| C-H | C=CCC1C2[CH]C21 + [H] (hydrogen atom) | 100.6 |
| C-H | C=[C]CC1C2CC12 + [H] (hydrogen atom) | 107.9 |
| C-H | [CH]=CCC1C2CC12 + [H] (hydrogen atom) | 111.6 |
| C-H | C=CCC1[C]2CC21 + [H] (hydrogen atom) | 113.2 |

## CP(C)CC(=O)C1CCCC1

| bond | radicals formed | enthalpy of homolysis (kcal/mol) |
| --- | --- | --- |
| C-P | C[P]C + [CH2]C(=O)C1CCCC1 | 69.0 |
| C-P | [CH3] (methyl radical) + C[P]CC(=O)C1CCCC1 | 73.8 |
| C-C | [CH2]P(C)C + O=[C]C1CCCC1 | 80.0 |
| C-C | CP(C)C[C]=O + [CH]1CCCC1 | 80.6 |
| C-H | CP(C)CC(=O)[C]1CCCC1 + [H] (hydrogen atom) | 86.1 |
| C-H | CP(C)[CH]C(=O)C1CCCC1 + [H] (hydrogen atom) | 89.1 |
| C-H | CP(C)CC(=O)C1[CH]CCC1 + [H] (hydrogen atom) | 96.3 |
| C-H | CP(C)CC(=O)C1C[CH]CC1 + [H] (hydrogen atom) | 97.0 |
| C-H | [CH2]P(C)CC(=O)C1CCCC1 + [H] (hydrogen atom) | 97.8 |

## COC(C)(C)CC(F)(F)F

| bond | radicals formed | enthalpy of homolysis (kcal/mol) |
| --- | --- | --- |
| C-O | C[O] (methoxy radical) + C[C](C)CC(F)(F)F | 82.1 |
| C-O | [CH3] (methyl radical) + CC(C)([O])CC(F)(F)F | 82.5 |
| C-C | CO[C](C)CC(F)(F)F + [CH3] (methyl radical) | 83.4 |
| C-C | CO[C](C)C + [CH2]C(F)(F)F | 85.5 |
| C-H | [CH2]OC(C)(C)CC(F)(F)F + [H] (hydrogen atom) | 95.9 |
| C-C | [CH2]C(C)(C)OC + F[C](F)F | 98.9 |
| C-H | COC(C)(C)[CH]C(F)(F)F + [H] (hydrogen atom) | 100.8 |
| C-H | [CH2]C(C)(CC(F)(F)F)OC + [H] (hydrogen atom) | 101.9 |
| C-F | COC(C)(C)C[C](F)F + [F] (fluorine atom) | 126.0 |